Computed positions (bohr), relaxed positions (bohr), forces (hartree/bohr, ±0.00018) and work on the way back, half of force times distance (hartree), a distorted molecule. Atoms in the order of the SMILES, hydrogens last

O=C(Br)CCC(=O)c1ccc(F)cc1

atom x y z x0 y0 z0 Fx Fy Fz work
O1 5.409 -1.789 3.131 5.558 -1.824 3.109 0.0437 -0.0023 -0.0624 0.0040
C2 4.443 -1.196 4.986 4.404 -1.368 4.964 -0.0676 -0.0315 0.0462 0.0035
Br3 6.143 -0.691 8.031 6.163 -0.520 8.115 0.0199 0.0126 0.0251 0.0023
C4 1.588 -1.632 5.414 1.587 -1.437 5.310 -0.0051 0.1004 -0.0309 0.0114
C5 0.351 -1.657 2.618 0.222 -1.661 2.800 -0.0293 -0.0603 0.0607 0.0075
C6 0.464 0.777 1.267 0.462 0.752 1.271 -0.0344 -0.0812 -0.0742 0.0009
O7 1.527 2.475 2.054 1.548 2.574 2.146 0.0707 0.1202 0.0664 0.0097
C8 -0.634 0.922 -1.318 -0.688 0.842 -1.295 -0.0487 -0.0210 -0.0315 0.0018
C9 -0.649 3.214 -2.862 -0.426 3.059 -2.704 0.0675 -0.0062 0.0684 0.0134
C10 -1.791 3.329 -5.204 -1.474 3.252 -5.094 0.0402 0.0178 0.0553 0.0087
C11 -2.870 1.229 -6.159 -2.791 1.197 -6.043 0.0566 -0.0728 0.1464 0.0119
F12 -3.812 1.292 -8.190 -3.816 1.371 -8.350 -0.0847 0.0151 -0.1859 0.0156
C13 -2.851 -1.168 -5.012 -3.088 -1.028 -4.706 0.0859 0.1163 0.1509 0.0210
C14 -1.945 -1.270 -2.183 -2.022 -1.193 -2.312 0.0061 0.0927 -0.1244 0.0114
H15 0.899 0.248 6.477 1.033 0.258 6.330 0.0118 -0.0394 -0.0254 0.0025
H16 1.199 -3.057 6.767 1.187 -3.051 6.533 -0.0016 -0.0231 0.0007 -0.0001
H17 1.012 -3.432 1.589 0.970 -3.235 1.700 -0.0090 0.0303 0.0091 0.0037
H18 -1.738 -1.884 3.062 -1.780 -2.044 3.120 0.0193 -0.0058 -0.0096 -0.0002
H19 0.962 4.679 -1.866 0.614 4.614 -1.889 -0.0581 -0.0310 -0.0382 0.0116
H20 -1.436 4.975 -6.212 -1.294 4.944 -6.218 -0.0057 0.0246 -0.0240 -0.0007
H21 -3.889 -2.488 -5.635 -4.130 -2.575 -5.531 -0.0714 -0.1013 -0.0528 0.0103
H22 -2.009 -2.876 -1.173 -2.241 -2.923 -1.254 -0.0060 -0.0542 0.0302 0.0007

Sum of the work: 0.1509 hartree. Energy above the relaxed shape: 0.1496 hartree